Computed vibrations (gas phase, harmonic)

**CS(=O)(=O)CC(=N)OCB(O)O, C4H10BNO5S**

Vibrational wavenumbers, cm⁻¹: 35, 63, 87, 117, 124, 157, 216, 242, 248, 285, 321, 346, 373, 427, 445, 451, 503, 533, 597, 626, 691, 729, 772, 780, 813, 850, 866, 912, 948, 981, 989, 1020, 1040, 1076, 1120, 1136, 1190, 1259, 1280, 1291, 1357, 1377, 1411, 1416, 1446, 1455, 1463, 1466, 1473, 1698, 3058, 3076, 3085, 3133, 3155, 3165, 3174, 3524, 3713, 3856
Zero-point energy: 105.0 kcal/mol
Entropy at 298.15 K (vibrations below 60 cm^-1 counted as 60): 468.5 J/(mol K)
Rotational constants (GHz): 1.566, 0.522, 0.477

**COC(=O)C[C@@](O)(OC)C(C)=O, C7H12O5**

Vibrational wavenumbers, cm⁻¹: 28, 65, 92, 97, 116, 126, 155, 174, 191, 209, 241, 288, 307, 359, 392, 400, 441, 548, 570, 590, 633, 676, 714, 759, 907, 936, 984, 1002, 1029, 1062, 1087, 1126, 1175, 1186, 1187, 1206, 1221, 1238, 1278, 1300, 1392, 1393, 1446, 1465, 1475, 1482, 1484, 1487, 1497, 1504, 1508, 1524, 1774, 1786, 3023, 3055, 3069, 3082, 3107, 3134, 3150, 3153, 3158, 3166, 3185, 3663
Zero-point energy: 121.9 kcal/mol
Entropy at 298.15 K (vibrations below 60 cm^-1 counted as 60): 485.6 J/(mol K)
Rotational constants (GHz): 1.660, 0.610, 0.544